Conformers of O=C(/C=C(/O)c1ccncc1)COC(F)(F)F (computed, gas phase, atoms numbered as in the SMILES, hydrogens last, machine-learned potential, ±0.1 kcal/mol)

conformer	shape	energy above the lowest (kcal/mol)
1	O1-C2-C3-C4 13°; C3-C4-O5-H19 -171°; C3-C4-C6-C7 55°; O1-C2-C12-O13 -156°; C2-C12-O13-C14 87°	0.00
2	O1-C2-C3-C4 -2°; C3-C4-O5-H19 -4°; C3-C4-C6-C7 -45°; O1-C2-C12-O13 175°; C2-C12-O13-C14 177°	0.03
3	O1-C2-C3-C4 5°; C3-C4-O5-H19 3°; C3-C4-C6-C7 -139°; O1-C2-C12-O13 -164°; C2-C12-O13-C14 90°	0.04
4	O1-C2-C3-C4 -2°; C3-C4-O5-H19 -174°; C3-C4-C6-C7 -125°; O1-C2-C12-O13 178°; C2-C12-O13-C14 176°	0.10
5	O1-C2-C3-C4 0°; C3-C4-O5-H19 -173°; C3-C4-C6-C7 -126°; O1-C2-C12-O13 -172°; C2-C12-O13-C14 -170°	0.12